Deprotonation enthalpy by substituent, calculated (isolated molecules, 298.15 K, ±1.9 kJ/mol):

substituent	molecule	product	deprotonation enthalpy (kJ/mol)
hydroxymethyl	OCCCCO	[O-]CCCCO	1494
2-hydroxyethyl	OCCCCCO	[O-]CCCCCO	1498
methylsulfonyl	CS(=O)(=O)CCCO	CS(=O)(=O)CCC[O-]	1504
hydroxy	OCCCO	[O-]CCCO	1512
4-nitrophenyl	O=[N+]([O-])c1ccc(CCCO)cc1	O=[N+]([O-])c1ccc(CCC[O-])cc1	1514
nitro	O=[N+]([O-])CCCO	O=[N+]([O-])CCC[O-]	1518
cyano	N#CCCCO	N#CCCC[O-]	1523
4-(trifluoromethyl)phenyl	OCCCc1ccc(C(F)(F)F)cc1	[O-]CCCc1ccc(C(F)(F)F)cc1	1527
difluoromethyl	OCCCC(F)F	[O-]CCCC(F)F	1533
4-pyridyl	OCCCc1ccncc1	[O-]CCCc1ccncc1	1533
trifluoromethoxy	OCCCOC(F)(F)F	[O-]CCCOC(F)(F)F	1534
trifluoromethyl	OCCCC(F)(F)F	[O-]CCCC(F)(F)F	1536
formyl	O=CCCCO	O=CCCC[O-]	1539
chloromethyl	OCCCCCl	[O-]CCCCCl	1541
bromo	OCCCBr	[O-]CCCBr	1541
chloro	OCCCCl	[O-]CCCCl	1544
benzyl	OCCCCc1ccccc1	[O-]CCCCc1ccccc1	1547
methylthio	CSCCCO	CSCCC[O-]	1548
2-thienyl	OCCCc1cccs1	[O-]CCCc1cccs1	1550
phenyl	OCCCc1ccccc1	[O-]CCCc1ccccc1	1550
4-methoxyphenyl	COc1ccc(CCCO)cc1	COc1ccc(CCC[O-])cc1	1551
fluoro	OCCCF	[O-]CCCF	1553
4-methylphenyl	Cc1ccc(CCCO)cc1	Cc1ccc(CCC[O-])cc1	1553
ethynyl	C#CCCCO	C#CCCC[O-]	1554
dimethylphosphino	CP(C)CCCO	CP(C)CCC[O-]	1555
methoxycarbonyl	COC(=O)CCCO	COC(=O)CCC[O-]	1557
2-furyl	OCCCc1ccco1	[O-]CCCc1ccco1	1558
propargyl	C#CCCCCO	C#CCCCC[O-]	1558
amino	NCCCO	NCCC[O-]	1559
propynyl	CC#CCCCO	CC#CCCC[O-]	1564
acetoxy	CC(=O)OCCCO	CC(=O)OCCC[O-]	1564
vinyl	C=CCCCO	C=CCCC[O-]	1566
cyclopropyl	OCCCC1CC1	[O-]CCCC1CC1	1566
isopropenyl	C=C(C)CCCO	C=C(C)CCC[O-]	1568
cyclobutyl	OCCCC1CCC1	[O-]CCCC1CCC1	1568
allyl	C=CCCCCO	C=CCCCC[O-]	1568
isopropyl	CC(C)CCCO	CC(C)CCC[O-]	1569
methoxy	COCCCO	COCCC[O-]	1574
methoxymethyl	COCCCCO	COCCCC[O-]	1574
dimethylamino	CN(C)CCCO	CN(C)CCC[O-]	1583